A distorted molecule: computed forces (eV/Å, ±0.009) and positions (Å); atoms in the order of the SMILES, hydrogens last

COc1ccc(/C=N/CC(F)(F)F)cc1

Energy above the relaxed shape: 0.412 eV

atom	Fx (eV/Å)	Fy (eV/Å)	Fz (eV/Å)	x (Å)	y (Å)	z (Å)
C1	0.686	1.937	-0.716	3.343	-3.507	0.754
O2	-0.463	-0.515	-0.453	2.062	-3.407	0.199
C3	0.819	-0.974	0.118	1.417	-2.215	0.236
C4	0.594	-1.330	-0.056	0.160	-2.173	-0.343
C5	-2.931	0.716	-1.418	-0.545	-1.032	-0.314
C6	1.715	0.573	1.549	-0.061	0.140	0.208
C7	0.594	0.692	0.090	-0.812	1.377	0.258
N8	-1.527	0.441	-0.019	-1.945	1.499	-0.276
C9	3.311	0.224	-0.520	-2.616	2.796	-0.148
C10	-1.467	0.389	0.896	-2.939	3.277	-1.533
F11	-0.129	0.604	0.061	-3.516	4.483	-1.438
F12	-0.390	-0.632	-0.331	-3.827	2.496	-2.124
F13	1.474	0.017	-0.757	-1.921	3.396	-2.324
C14	0.099	-0.452	-0.452	1.201	0.093	0.824
C15	-0.017	2.321	0.655	1.951	-1.109	0.817
H16	-0.067	0.211	0.870	3.343	-3.293	1.798
H17	0.131	-1.581	-0.281	3.715	-4.471	0.599
H18	-0.592	-0.236	0.315	4.071	-2.824	0.252
H19	-0.326	-0.220	-0.140	-0.192	-3.079	-0.792
H20	0.905	-0.201	0.331	-1.565	-0.978	-0.759
H21	-0.017	-0.383	0.046	-0.328	2.251	0.736
H22	-1.509	-0.263	0.848	-3.504	2.720	0.391
H23	-0.778	-0.806	-0.545	-1.945	3.578	0.343
H24	-0.171	-0.221	-0.103	1.637	0.986	1.274
H25	0.057	-0.308	0.014	2.930	-1.063	1.264